Isomers (computed, isolated molecules, 298.15 K, machine-learned potential, ±1.2 kJ/mol)

C9H8N6O3:

isomer,ΔH relative to the lowest isomer listed (kJ/mol)
C=C(CC(=O)[C@@H]1C[C@@]1(C#N)[N+](=O)[O-])n1cnnn1,0
C=C(CC(=O)[C@@H]1C[C@]1(C#N)[N+](=O)[O-])n1cnnn1,13

C6H7FO3:

isomer,ΔH relative to the lowest isomer listed (kJ/mol)
O=C(O)CC(=O)/C=C/CF,0
O=C(O)CC(=O)/C=C\CF,5

C4H8O2:

isomer,ΔH relative to the lowest isomer listed (kJ/mol)
CC1COOC1,165
C=COCCO,0
CO[C@@H]1CCO1,29
CC[C@@H]1COO1,236